## Geometry and vibrations (computed, isolated molecules, Å, at the energy minimum)

### C#C[C@@H](S[C@H]1CCC[C@@H](CC)N[C@H]1C)C1CCCCC1, C18H31NS

Harmonic vibrations (cm^-1): 14, 26, 38, 50, 72, 96, 106, 117, 128, 148, 181, 197, 210, 219, 230, 243, 274, 297, 304, 309, 327, 334, 359, 400, 416, 453, 457, 462, 470, 481, 518, 530, 564, 595, 618, 641, 647, 703, 751, 779, 797, 798, 812, 820, 836, 841, 847, 883, 884, 908, 926, 936, 966, 968, 981, 1016, 1023, 1029, 1039, 1054, 1059, 1064, 1080, 1092, 1109, 1118, 1122, 1127, 1138, 1157, 1174, 1188, 1197, 1209, 1217, 1241, 1259, 1266, 1284, 1298, 1298, 1300, 1306, 1320, 1333, 1340, 1343, 1358, 1361, 1368, 1373, 1377, 1385, 1392, 1393, 1394, 1400, 1404, 1407, 1410, 1418, 1482, 1483, 1487, 1490, 1490, 1494, 1498, 1500, 1500, 1504, 1506, 1513, 1513, 1521, 2162, 2983, 3012, 3013, 3015, 3018, 3021, 3024, 3024, 3025, 3028, 3028, 3029, 3039, 3046, 3061, 3062, 3070, 3074, 3074, 3074, 3078, 3081, 3089, 3091, 3094, 3105, 3108, 3124, 3131, 3459, 3491
Zero-point energy: 290.1 kcal/mol
Entropy at 298.15 K (vibrations below 60 cm^-1 counted as 60): 629.8 J/(mol K)
Rotational constants (GHz): 0.500, 0.189, 0.160

51
C#C[C@@H](S[C@H]1CCC[C@@H](CC)N[C@H]1C)C1CCCCC1 C18H31NS
C 1.73 0.10 -1.17
H 1.98 -0.63 -4.06
C -1.32 1.16 4.26
H -2.55 0.22 1.15
H 2.87 1.55 -0.07
H -0.23 1.98 -4.89
H 0.25 -2.96 -1.96
C -1.25 -1.34 3.95
C -2.33 0.09 2.21
C 0.94 1.12 -3.33
H 2.77 -0.04 0.73
H -0.03 1.04 -1.52
C -0.25 1.95 -3.80
H -3.29 -0.02 2.72
H 0.66 3.89 -3.51
H -0.68 1.49 2.22
H -0.79 2.03 4.64
S -0.62 -1.03 -0.14
H -1.18 1.43 -3.52
H -2.23 2.21 2.60
H 1.78 -2.37 -2.59
C -0.54 -0.12 4.53
H -2.21 -1.47 4.46
H 0.46 -0.03 4.10
C -0.26 3.37 -3.25
C 1.00 -1.25 -0.95
C 0.50 -2.49 1.85
H 0.42 -0.42 1.93
H 2.60 -0.12 -1.80
H -0.40 -0.26 5.60
H -0.34 3.37 -2.16
C 2.22 0.69 0.14
C -0.22 -1.24 1.63
C 0.79 -2.06 -2.23
H -0.86 -0.90 -3.01
C 0.96 -0.26 -4.02
H 1.37 1.06 0.72
C 0.08 -1.33 -3.36
H -2.13 -2.05 2.12
H 1.85 1.65 -3.63
C -1.62 1.32 2.77
C 1.10 -3.52 2.03
C -1.53 -1.20 2.45
H 1.62 -4.43 2.19
H -1.10 3.93 -3.66
N 0.92 1.09 -1.87
H 0.66 -0.11 -5.06
H -0.19 -2.07 -4.12
H -2.27 1.11 4.80
H 1.59 -1.86 -0.26
H -0.67 -2.25 4.13

### C#C[C@@H](SC1CSC1)[C@@H]1C[C@@]1(C(=O)NC)S(=O)(=O)CC, C13H19NO3S3

Harmonic vibrations (cm^-1): 17, 26, 32, 45, 53, 62, 75, 82, 85, 105, 110, 128, 156, 172, 183, 200, 204, 237, 260, 264, 287, 314, 316, 344, 367, 376, 400, 458, 466, 483, 508, 521, 534, 616, 626, 652, 656, 675, 704, 735, 756, 766, 792, 814, 828, 856, 863, 901, 916, 969, 974, 978, 992, 1024, 1031, 1063, 1067, 1074, 1079, 1093, 1101, 1147, 1152, 1158, 1178, 1193, 1204, 1211, 1231, 1250, 1257, 1266, 1286, 1297, 1307, 1317, 1330, 1368, 1416, 1418, 1458, 1463, 1477, 1480, 1494, 1499, 1504, 1516, 1519, 1598, 1724, 2169, 3050, 3059, 3066, 3067, 3071, 3075, 3085, 3126, 3126, 3141, 3142, 3147, 3147, 3150, 3160, 3184, 3250, 3459, 3563
Zero-point energy: 193.6 kcal/mol
Entropy at 298.15 K (vibrations below 60 cm^-1 counted as 60): 674.1 J/(mol K)
Rotational constants (GHz): 0.425, 0.161, 0.135

39
C#C[C@@H](SC1CSC1)[C@@H]1C[C@@]1(C(=O)NC)S(=O)(=O)CC C13H19NO3S3
C -1.40 -2.04 0.18
C 1.61 0.21 0.69
O 0.81 1.80 -1.69
O -1.44 2.27 -0.77
C 0.61 3.51 0.27
H -3.53 -2.30 -0.55
H 0.57 -0.54 -1.09
C -2.53 -2.17 -0.21
H -0.25 -3.28 -1.80
H 2.13 -5.18 -1.55
H 0.05 3.60 1.20
H 1.90 -0.11 1.68
H 1.23 -1.70 -2.95
H 0.50 -5.55 -2.19
H 1.65 3.30 0.50
C 0.21 0.79 0.62
H -2.13 1.73 1.00
H 2.65 -2.35 -2.09
H 2.36 0.68 0.07
S 1.80 -4.01 -3.67
S -0.03 2.08 -0.56
C 1.27 -4.79 -2.09
C 1.68 -2.59 -2.52
H 1.00 4.60 -1.55
C -0.59 0.77 1.91
H 0.85 5.61 -0.10
C -0.01 -1.83 0.60
O -0.16 0.18 2.89
N -1.78 1.40 1.89
C -2.66 1.32 3.03
C 0.81 -3.42 -1.57
C 0.45 4.74 -0.62
H -3.10 0.33 3.13
H -2.10 1.53 3.94
H 0.03 -1.76 1.68
H -3.45 2.06 2.92
S 1.04 -3.27 0.21
C 0.55 -0.56 -0.01
H -0.60 4.91 -0.85

### C#C[C@@H](SC1CSC1)[C@H]1C[C@@]1(C(=O)NC)S(=O)(=O)CC, C13H19NO3S3

Harmonic vibrations (cm^-1): 9, 26, 36, 46, 56, 59, 75, 81, 87, 96, 105, 114, 156, 172, 183, 203, 226, 241, 252, 270, 286, 307, 317, 347, 367, 369, 402, 430, 466, 487, 494, 508, 523, 610, 637, 644, 660, 678, 700, 739, 764, 768, 773, 793, 823, 856, 875, 902, 932, 965, 980, 984, 992, 1001, 1029, 1061, 1064, 1077, 1080, 1097, 1122, 1147, 1153, 1160, 1173, 1197, 1203, 1215, 1229, 1246, 1266, 1275, 1289, 1300, 1308, 1309, 1317, 1366, 1418, 1425, 1459, 1464, 1475, 1479, 1494, 1499, 1504, 1516, 1519, 1594, 1734, 2169, 3052, 3059, 3067, 3069, 3077, 3081, 3108, 3126, 3128, 3142, 3146, 3148, 3151, 3151, 3159, 3163, 3253, 3461, 3569
Zero-point energy: 193.6 kcal/mol
Entropy at 298.15 K (vibrations below 60 cm^-1 counted as 60): 675.8 J/(mol K)
Rotational constants (GHz): 0.369, 0.180, 0.158

39
C#C[C@@H](SC1CSC1)[C@H]1C[C@@]1(C(=O)NC)S(=O)(=O)CC C13H19NO3S3
C -0.86 -0.22 1.53
H -2.40 3.07 4.17
C -1.22 -1.79 -2.28
H 2.21 -3.94 1.54
O -0.61 -3.16 1.64
H 1.50 -2.22 -0.48
H 2.51 -4.32 -0.17
H -2.68 -0.24 0.31
S -0.38 -0.58 -1.29
O 1.02 -0.65 -1.58
H 2.74 4.56 1.71
H -0.51 -0.66 2.45
N 1.05 -2.88 0.14
S 2.18 4.79 -0.72
H 0.45 3.84 1.35
H -0.02 3.66 -1.05
H -2.51 -1.68 1.46
C -1.06 -1.44 -3.76
H -0.01 -1.45 -4.04
C 1.18 3.24 0.80
S 1.17 1.57 1.47
C -1.90 2.56 3.39
H 1.36 2.55 -1.27
H -1.46 -0.46 -3.97
H -2.26 -1.78 -1.97
H -0.99 1.64 0.46
C -2.05 -0.87 0.92
C 1.74 -4.08 0.57
O -1.06 0.68 -1.47
C -0.68 -1.17 0.35
C 0.98 3.40 -0.71
H -0.78 -2.75 -2.04
C -0.63 1.27 1.43
C -1.32 1.97 2.50
C -0.08 -2.51 0.76
H 3.37 3.22 0.71
H 1.04 -4.90 0.64
C 2.55 3.92 0.85
H -1.59 -2.17 -4.36

### C#C[C@@H](c1[nH]ccc1[Si](C)(C)C)[C@@](O)(Cl)Sc1nnn[nH]1, C12H16ClN5OSSi

Harmonic vibrations (cm^-1): 32, 32, 40, 51, 71, 86, 103, 115, 119, 130, 152, 162, 173, 182, 190, 204, 212, 216, 239, 247, 268, 286, 304, 311, 334, 355, 372, 403, 421, 453, 476, 491, 529, 579, 641, 643, 658, 666, 677, 680, 692, 699, 705, 738, 752, 753, 764, 772, 777, 796, 849, 862, 864, 868, 873, 915, 940, 1004, 1014, 1048, 1065, 1089, 1104, 1107, 1156, 1169, 1199, 1242, 1275, 1286, 1288, 1295, 1303, 1308, 1315, 1377, 1404, 1420, 1459, 1460, 1463, 1470, 1473, 1476, 1481, 1502, 1507, 1582, 2178, 3021, 3022, 3027, 3102, 3103, 3107, 3110, 3111, 3114, 3127, 3234, 3273, 3460, 3488, 3644, 3733
Zero-point energy: 171.7 kcal/mol
Entropy at 298.15 K (vibrations below 60 cm^-1 counted as 60): 666.0 J/(mol K)
Rotational constants (GHz): 0.295, 0.247, 0.197

37
C#C[C@@H](c1[nH]ccc1[Si](C)(C)C)[C@@](O)(Cl)Sc1nnn[nH]1 C12H16ClN5OSSi
C 2.53 1.48 -0.52
N -0.86 -2.02 0.32
H -1.10 -2.56 1.14
C 1.93 -2.93 2.58
H 3.20 0.67 -0.24
H 0.55 3.18 -2.48
C 0.00 0.01 2.63
H -0.80 2.07 -2.67
H -1.05 -1.06 -2.77
H -0.43 2.74 -1.08
N -3.33 0.86 2.27
N -2.62 0.56 0.26
C -1.42 -2.14 -0.91
H -1.62 -0.37 3.59
Cl 1.12 0.58 3.93
C -0.83 -1.20 -1.73
H 2.47 1.12 -3.75
H 2.36 -3.82 2.98
C 0.14 -0.48 -0.95
H 1.65 -0.02 1.29
Si 1.16 0.92 -1.66
C -2.28 0.98 1.48
H 1.13 -0.00 -3.96
C 0.86 -0.71 1.56
H 3.13 2.24 -1.03
N -4.31 0.34 1.50
C 0.01 2.36 -2.00
S -0.72 1.59 1.99
O -0.94 -0.85 3.10
H -2.19 -2.86 -1.11
N -3.89 0.15 0.28
H 2.15 1.95 0.39
C 1.46 -1.92 2.13
C 0.08 -1.03 0.32
H -2.03 0.38 -0.55
H 2.57 -0.52 -3.09
C 1.90 0.32 -3.26